## Isomers of C17H29N3O, computed (gas phase, 298.15 K, ±0.3 kcal/mol)

isomer,ΔH relative to the lowest isomer listed (kcal/mol)
CNc1ccc(C)c(CC[C@@H]2CCC[C@H](CN)[C@@H]2O)c1N,0.0
CNc1ccc(C)c(CC[C@@H]2CCC[C@H](CN)[C@H]2O)c1N,2.2
CNc1ccc(C)c(CC[C@@H]2CCC[C@@H](CN)[C@H]2O)c1N,4.2
CNc1ccc(C)c(CC[C@@H]2CCC[C@@H](CN)[C@@H]2O)c1N,5.1